# Geometry and vibrations, calculated (gas phase, Å, at the energy minimum)

## CC(=O)N[C@@](N)(O)Cc1ccco1, C8H12N2O3

Frequencies (harmonic, cm-1): 30, 55, 66, 74, 108, 127, 216, 276, 291, 303, 322, 386, 388, 451, 479, 503, 568, 609, 618, 652, 657, 699, 743, 792, 827, 842, 879, 886, 899, 918, 954, 984, 1010, 1030, 1053, 1063, 1092, 1129, 1156, 1180, 1225, 1246, 1276, 1293, 1333, 1383, 1404, 1424, 1445, 1471, 1480, 1496, 1545, 1552, 1650, 1674, 1715, 3058, 3062, 3127, 3137, 3161, 3259, 3270, 3293, 3511, 3598, 3650, 3655
Zero-point energy: 128.2 kcal/mol
Entropy at 298.15 K (vibrations below 60 cm^-1 counted as 60): 473.1 J/(mol K)
Rotational constants (GHz): 2.015, 0.428, 0.394

25
C8H12N2O3
C -0.5364 2.4877 -3.1762
C -0.7956 1.5443 -2.0321
O -1.6666 0.6803 -2.0923
N -0.0070 1.6918 -0.9458
C -0.0641 0.7941 0.2116
N 0.6946 1.4329 1.2431
O -1.3972 0.6361 0.6098
C 0.5710 -0.5532 -0.1778
C 0.4908 -1.5868 0.8811
C -0.2759 -2.6924 1.0436
C 0.1064 -3.2764 2.2947
C 1.0767 -2.4801 2.7989
O 1.3310 -1.4426 1.9526
H 0.0121 1.9503 -3.9482
H 0.0394 3.3606 -2.8780
H -1.4893 2.7981 -3.5943
H 0.7190 2.3855 -0.9296
H 0.1020 2.1170 1.6971
H 0.9745 0.7541 1.9381
H -1.8912 0.4049 -0.1931
H 0.0422 -0.9181 -1.0566
H 1.6108 -0.3706 -0.4519
H -1.0271 -3.0416 0.3576
H -0.2872 -4.1662 2.7521
H 1.6672 -2.5096 3.6954

## CC(=O)[C@@H]1C[C@@H](CN)OC1=O, C7H11NO3

Frequencies (harmonic, cm-1): 48, 60, 81, 142, 148, 180, 231, 266, 281, 329, 382, 476, 543, 557, 593, 607, 698, 784, 804, 837, 876, 932, 944, 963, 1002, 1028, 1045, 1075, 1118, 1130, 1182, 1200, 1206, 1224, 1256, 1312, 1324, 1359, 1390, 1399, 1404, 1427, 1475, 1487, 1499, 1505, 1663, 1778, 1827, 3016, 3045, 3083, 3085, 3087, 3098, 3120, 3144, 3169, 3512, 3598
Zero-point energy: 114.4 kcal/mol
Entropy at 298.15 K (vibrations below 60 cm^-1 counted as 60): 435.3 J/(mol K)
Rotational constants (GHz): 1.967, 0.786, 0.696

22
C7H11NO3
C -0.0429 1.7075 -2.8004
C 0.8419 1.2280 -1.6881
O 2.0410 1.3832 -1.6868
C 0.1386 0.5221 -0.5284
C 1.0010 0.2940 0.6982
C 0.6791 -1.1381 1.1330
C -0.3063 -1.2388 2.2797
N -1.5472 -0.5534 1.9307
O 0.0907 -1.7773 -0.0199
C -0.2966 -0.8786 -0.9469
O -0.8971 -1.1960 -1.9334
H -0.6812 0.8904 -3.1343
H 0.5622 2.0887 -3.6162
H -0.6932 2.4975 -2.4221
H -0.7818 1.0585 -0.2950
H 2.0481 0.3866 0.4182
H 0.7807 1.0023 1.4921
H 1.5766 -1.7063 1.3703
H 0.1386 -0.7452 3.1446
H -0.4449 -2.2939 2.5334
H -2.1079 -0.3933 2.7552
H -2.0993 -1.1377 1.3160